# Conformers (calculated, isolated molecules, atoms numbered as in the SMILES, hydrogens last, ±0.004 eV)

## COC(=O)n1nnnc1S(=O)(=O)N([C@H](C)O)P(C)C

conformer	shape	energy above the lowest (eV)
1	C1-O2-C3-O4 -1°; O2-C3-N5-N6 -14°; N8-C9-S10-O11 -104°; C9-S10-N13-C14 84°; S10-N13-C14-C15 94°; hydrogen bond O16-H···O12 2.11 Å	0.000
2	C1-O2-C3-O4 0°; O2-C3-N5-N6 71°; N8-C9-S10-O11 -171°; C9-S10-N13-C14 80°; S10-N13-C14-C15 -151°	0.018
3	C1-O2-C3-O4 5°; O2-C3-N5-N6 -147°; N8-C9-S10-O11 -4°; C9-S10-N13-C14 -94°; S10-N13-C14-C15 -126°	0.020
4	C1-O2-C3-O4 2°; O2-C3-N5-N6 27°; N8-C9-S10-O11 -142°; C9-S10-N13-C14 -63°; S10-N13-C14-C15 -94°	0.118
5	C1-O2-C3-O4 1°; O2-C3-N5-N6 8°; N8-C9-S10-O11 -3°; C9-S10-N13-C14 -61°; S10-N13-C14-C15 -95°	0.129

## CO[C@H](Br)C[C@H]1CCNCCC[C@H]1S(=O)(=O)Nc1ccccc1

conformer	shape	energy above the lowest (eV)
1	C1-O2-C3-Br4 -73°; O2-C3-C5-C6 -52°; C3-C5-C6-C7 -174°; C12-C13-S14-O15 -174°; C13-S14-N17-C18 -57°	0.000
2	C1-O2-C3-Br4 -67°; O2-C3-C5-C6 55°; C3-C5-C6-C7 95°; C12-C13-S14-O15 -45°; C13-S14-N17-C18 -71°; hydrogen bond N17-H···O2 2.07 Å	0.008
3	C1-O2-C3-Br4 -72°; O2-C3-C5-C6 -52°; C3-C5-C6-C7 -180°; C12-C13-S14-O15 45°; C13-S14-N17-C18 -56°	0.045
4	C1-O2-C3-Br4 -77°; O2-C3-C5-C6 -61°; C3-C5-C6-C7 149°; C12-C13-S14-O15 42°; C13-S14-N17-C18 -48°	0.056
5	C1-O2-C3-Br4 -70°; O2-C3-C5-C6 179°; C3-C5-C6-C7 49°; C12-C13-S14-O15 171°; C13-S14-N17-C18 62°	0.111